Bond dissociation enthalpy by substituent (computed, gas phase, 298.15 K, from a machine-learned potential, ±0.02 eV)

| substituent | molecule | product | bond dissociation enthalpy (eV) |
| --- | --- | --- | --- |
| methyl | CCNC(=O)NCOC | CCNC(=O)N[CH]OC + [H] | 4.196 |
| dimethylamino | COCNC(=O)NCN(C)C | CO[CH]NC(=O)NCN(C)C + [H] | 4.251 |
| ethyl | CCCNC(=O)NCOC | CCCNC(=O)N[CH]OC + [H] | 4.126 |
| bromo | COCNC(=O)NCBr | CO[CH]NC(=O)NCBr + [H] | 4.186 |
| chloro | COCNC(=O)NCCl | CO[CH]NC(=O)NCCl + [H] | 4.176 |
| methoxy | COCNC(=O)NCOC | CO[CH]NC(=O)NCOC + [H] | 4.206 |
| cyano | COCNC(=O)NCC#N | CO[CH]NC(=O)NCC#N + [H] | 4.210 |
| tert-butyl | COCNC(=O)NCC(C)(C)C | CO[CH]NC(=O)NCC(C)(C)C + [H] | 4.187 |
| carboxy | COCNC(=O)NCC(=O)O | CO[CH]NC(=O)NCC(=O)O + [H] | 4.217 |
| mercapto | COCNC(=O)NCS | CO[CH]NC(=O)NCS + [H] | 4.177 |
| vinyl | C=CCNC(=O)NCOC | C=CCNC(=O)N[CH]OC + [H] | 4.121 |
| benzyl | COCNC(=O)NCCc1ccccc1 | CO[CH]NC(=O)NCCc1ccccc1 + [H] | 4.205 |